Bond dissociation enthalpies of COC1CCCC1SC (calculated, gas phase, 298.15 K, ±0.5 kcal/mol):

bond,radicals formed,bond dissociation enthalpy (kcal/mol)
C-H,COC1[CH]CCC1SC + [H] (hydrogen atom),98.5
C-H,COC1C[CH]CC1SC + [H] (hydrogen atom),97.3
C-H,COC1CC[CH]C1SC + [H] (hydrogen atom),96.6
C-H,[CH2]OC1CCCC1SC + [H] (hydrogen atom),95.6
C-H,[CH2]SC1CCCC1OC + [H] (hydrogen atom),93.8
C-H,CO[C]1CCCC1SC + [H] (hydrogen atom),93.6
C-H,COC1CCC[C]1SC + [H] (hydrogen atom),90.5
C-O,C[O] (methoxy radical) + CSC1[CH]CCC1,84.6
C-O,[CH3] (methyl radical) + CSC1CCCC1[O],83.2
C-S,COC1CCCC1[S] + [CH3] (methyl radical),74.2
C-S,COC1[CH]CCC1 + C[S],72.0